**Bond dissociation enthalpies (computed, gas phase, 298.15 K, ±2 kJ/mol)**

**CCOP(=O)(OC)OC**

bond: radicals formed, bond dissociation enthalpy (kJ/mol)
O-P: CC[O] + CO[P](=O)OC, 473.4
O-P: CCO[P](=O)OC + C[O] (methoxy radical), 471.1
C-H: [CH2]COP(=O)(OC)OC + [H] (hydrogen atom), 432.3
C-H: [CH2]OP(=O)(OC)OCC + [H] (hydrogen atom), 417.2
C-H: C[CH]OP(=O)(OC)OC + [H] (hydrogen atom), 412.1
C-O: [CH2]C (ethyl radical) + COP([O])(=O)OC, 385.9
C-C: [CH3] (methyl radical) + [CH2]OP(=O)(OC)OC, 381.3
C-O: CCOP([O])(=O)OC + [CH3] (methyl radical), 375.5

**CSC1CCN(C=O)C1**

C-H: CSC1[CH]CN(C=O)C1 + [H] (hydrogen atom), 408.1
C-H: CSC1CCN([C]=O)C1 + [H] (hydrogen atom), 393.4
C-H: [CH2]SC1CCN(C=O)C1 + [H] (hydrogen atom), 393.1
C-H: CS[C]1CCN(C=O)C1 + [H] (hydrogen atom), 385.4
C-N: CSC1CC[N]C1 + [CH]=O (formyl radical), 384.5
C-H: CSC1C[CH]N(C=O)C1 + [H] (hydrogen atom), 383.1
C-H: CSC1[CH]N(C=O)CC1 + [H] (hydrogen atom), 375.5
C-S: [CH3] (methyl radical) + O=CN1CCC([S])C1, 311.3
C-S: C[S] + O=CN1C[CH]CC1, 298.7

**NC(CCl)CBr**

N-H: [NH]C(CCl)CBr + [H] (hydrogen atom), 427.8
C-H: NC([CH]Br)CCl + [H] (hydrogen atom), 416.9
C-H: NC([CH]Cl)CBr + [H] (hydrogen atom), 412.1
C-H: N[C](CCl)CBr + [H] (hydrogen atom), 359.3
C-Cl: [CH2]C(N)CBr + [Cl] (chlorine atom), 358.2
C-N: [NH2] (amino radical) + ClC[CH]CBr, 355.4
C-C: N[CH]CCl + [CH2]Br, 338.4
C-C: N[CH]CBr + [CH2]Cl, 320.6
C-Br: [CH2]C(N)CCl + [Br] (bromine atom), 298.7

**O=[N+]([O-])c1cnccc1CO**

C-H: O=[N+]([O-])c1cnc[c]c1CO + [H] (hydrogen atom), 476.9
C-H: O=[N+]([O-])c1[c]nccc1CO + [H] (hydrogen atom), 456.3
C-H: O=[N+]([O-])c1cn[c]cc1CO + [H] (hydrogen atom), 454.1
O-H: [O]Cc1ccncc1[N+](=O)[O-] + [H] (hydrogen atom), 452.4
C-C: O=[N+]([O-])c1[c]ccnc1 + [CH2]O, 424.1
C-O: [CH2]c1ccncc1[N+](=O)[O-] + [OH] (hydroxyl radical), 350.6
C-H: O=[N+]([O-])c1cnccc1[CH]O + [H] (hydrogen atom), 335.1
C-N: O=[N+][O-] + OCc1[c]cncc1, 297.7

**CC(=O)NCC=NCC(=O)O**

O-H: CC(=O)NCC=NCC([O])=O + [H] (hydrogen atom), 461.2
N-H: CC(=O)[N]CC=NCC(=O)O + [H] (hydrogen atom), 459.8
C-O: CC(=O)NCC=NC[C]=O + [OH] (hydroxyl radical), 456.1
C-H: [CH2]C(=O)NCC=NCC(=O)O + [H] (hydrogen atom), 418.1
C-H: CC(=O)NC[C]=NCC(=O)O + [H] (hydrogen atom), 414.9
C-N: C[C]=O (acetyl radical) + [NH]CC=NCC(=O)O, 409.8
C-C: [CH3] (methyl radical) + O=[C]NCC=NCC(=O)O, 372.4
C-C: [CH2]NC(C)=O + [CH]=NCC(=O)O, 361.2
C-H: CC(=O)NCC=N[CH]C(=O)O + [H] (hydrogen atom), 356.6
C-N: CC([NH])=O + [CH2]C=NCC(=O)O, 354.5
C-H: CC(=O)N[CH]C=NCC(=O)O + [H] (hydrogen atom), 331.7
C-C: [CH2]N=CCNC(C)=O + O=[C]O, 331.2
C-N: CC(=O)NCC=[N] + [CH2]C(=O)O, 299.0

**CC(=O)NCSCN(C)C**

N-H: CC(=O)[N]CSCN(C)C + [H] (hydrogen atom), 455.0
C-H: [CH2]C(=O)NCSCN(C)C + [H] (hydrogen atom), 411.2
C-N: C[C]=O (acetyl radical) + CN(C)CSC[NH], 407.5
C-H: [CH2]N(C)CSCNC(C)=O + [H] (hydrogen atom), 392.4
C-N: CC([NH])=O + [CH2]SCN(C)C, 376.0
C-H: CC(=O)N[CH]SCN(C)C + [H] (hydrogen atom), 373.2
C-C: [CH3] (methyl radical) + CN(C)CSCN[C]=O, 370.5
C-H: CC(=O)NCS[CH]N(C)C + [H] (hydrogen atom), 370.2
C-N: C[N]CSCNC(C)=O + [CH3] (methyl radical), 330.5
C-N: [CH2]SCNC(C)=O + C[N]C, 313.8
C-S: CC(=O)NC[S] + [CH2]N(C)C, 290.4
C-S: [CH2]NC(C)=O + CN(C)C[S], 286.6

**CC(=O)C1CC(C(C)C)C(=O)O1**

C-H: [CH2]C(C)C1CC(C(C)=O)OC1=O + [H] (hydrogen atom), 423.7
C-H: CC(=O)C1[CH]C(C(C)C)C(=O)O1 + [H] (hydrogen atom), 410.3
C-H: C[C](C)C1CC(C(C)=O)OC1=O + [H] (hydrogen atom), 406.1
C-H: [CH2]C(=O)C1CC(C(C)C)C(=O)O1 + [H] (hydrogen atom), 400.6
C-H: CC(=O)C1C[C](C(C)C)C(=O)O1 + [H] (hydrogen atom), 382.0
C-C: C[CH]C1CC(C(C)=O)OC1=O + [CH3] (methyl radical), 370.9
C-C: [CH3] (methyl radical) + CC(C)C1CC([C]=O)OC1=O, 363.9
C-H: CC(=O)[C]1CC(C(C)C)C(=O)O1 + [H] (hydrogen atom), 356.0
C-C: CC(=O)C1C[CH]C(=O)O1 + C[CH]C (isopropyl radical), 348.6
C-C: C[C]=O (acetyl radical) + CC(C)C1C[CH]OC1=O, 337.9

**C(=COc1ccccc1)Oc1ccccc1**

C-H: [c]1ccc(OC=COc2ccccc2)cc1 + [H] (hydrogen atom), 475.4
C-H: [c]1ccccc1OC=COc1ccccc1 + [H] (hydrogen atom), 474.8
C-H: [c]1cccc(OC=COc2ccccc2)c1 + [H] (hydrogen atom), 471.7
C-H: [C](=COc1ccccc1)Oc1ccccc1 + [H] (hydrogen atom), 461.0
C-O: [CH]=COc1ccccc1 + [O]c1ccccc1 (phenoxy radical), 330.1
C-O: [O]C=COc1ccccc1 + [c]1ccccc1 (phenyl radical), 296.6